## Computed enthalpies of homolysis (gas phase, 298.15 K, ±2 kJ/mol)

### OCC1CCCCS1

| bond | radicals formed | enthalpy of homolysis (kJ/mol) |
| --- | --- | --- |
| O-H | [O]CC1CCCCS1 + [H] (hydrogen atom) | 441.7 |
| C-H | OCC1C[CH]CCS1 + [H] (hydrogen atom) | 412.3 |
| C-H | OCC1CC[CH]CS1 + [H] (hydrogen atom) | 411.9 |
| C-H | OCC1[CH]CCCS1 + [H] (hydrogen atom) | 410.9 |
| C-O | [OH] (hydroxyl radical) + [CH2]C1CCCCS1 | 396.0 |
| C-H | OCC1CCC[CH]S1 + [H] (hydrogen atom) | 391.5 |
| C-H | O[CH]C1CCCCS1 + [H] (hydrogen atom) | 389.0 |
| C-H | OC[C]1CCCCS1 + [H] (hydrogen atom) | 388.5 |
| C-C | [CH2]O + [CH]1CCCCS1 | 339.0 |

### C=Cc1cocc1Cc1ccccc1

| bond | radicals formed | enthalpy of homolysis (kJ/mol) |
| --- | --- | --- |
| C-C | [CH]=C (vinyl radical) + [c]1cocc1Cc1ccccc1 | 516.0 |
| C-H | C=Cc1co[c]c1Cc1ccccc1 + [H] (hydrogen atom) | 501.5 |
| C-H | C=Cc1[c]occ1Cc1ccccc1 + [H] (hydrogen atom) | 500.3 |
| C-H | C=Cc1cocc1Cc1[c]cccc1 + [H] (hydrogen atom) | 473.4 |
| C-H | C=Cc1cocc1Cc1cc[c]cc1 + [H] (hydrogen atom) | 472.4 |
| C-H | C=Cc1cocc1Cc1c[c]ccc1 + [H] (hydrogen atom) | 470.4 |
| C-H | [CH]=Cc1cocc1Cc1ccccc1 + [H] (hydrogen atom) | 463.8 |
| C-H | C=[C]c1cocc1Cc1ccccc1 + [H] (hydrogen atom) | 435.3 |
| C-C | C=Cc1[c]coc1 + [CH2]c1ccccc1 (benzyl radical) | 408.4 |
| C-C | [CH2]c1cocc1C=C + [c]1ccccc1 (phenyl radical) | 387.5 |
| C-H | C=Cc1cocc1[CH]c1ccccc1 + [H] (hydrogen atom) | 348.4 |

### CCCC(=O)c1cccc(C(C)C)c1

| bond | radicals formed | enthalpy of homolysis (kJ/mol) |
| --- | --- | --- |
| C-H | CCCC(=O)c1c[c]cc(C(C)C)c1 + [H] (hydrogen atom) | 471.2 |
| C-H | CCCC(=O)c1cc[c]c(C(C)C)c1 + [H] (hydrogen atom) | 469.2 |
| C-H | CCCC(=O)c1[c]ccc(C(C)C)c1 + [H] (hydrogen atom) | 468.4 |
| C-H | CCCC(=O)c1[c]c(C(C)C)ccc1 + [H] (hydrogen atom) | 464.4 |
| C-H | [CH2]C(C)c1cccc(C(=O)CCC)c1 + [H] (hydrogen atom) | 425.1 |
| C-H | [CH2]CCC(=O)c1cccc(C(C)C)c1 + [H] (hydrogen atom) | 424.4 |
| C-C | CCCC(=O)c1c[c]ccc1 + C[CH]C (isopropyl radical) | 422.6 |
| C-H | C[CH]CC(=O)c1cccc(C(C)C)c1 + [H] (hydrogen atom) | 413.1 |
| C-C | CCC[C]=O + CC(C)c1c[c]ccc1 | 409.6 |
| C-H | CC[CH]C(=O)c1cccc(C(C)C)c1 + [H] (hydrogen atom) | 385.2 |
| C-C | [CH3] (methyl radical) + [CH2]CC(=O)c1cccc(C(C)C)c1 | 377.6 |
| C-H | CCCC(=O)c1cccc([C](C)C)c1 + [H] (hydrogen atom) | 363.9 |
| C-C | [CH2]CC + CC(C)c1cccc([C]=O)c1 | 352.3 |
| C-C | [CH2]C (ethyl radical) + [CH2]C(=O)c1cccc(C(C)C)c1 | 349.9 |
| C-C | C[CH]c1cccc(C(=O)CCC)c1 + [CH3] (methyl radical) | 321.9 |

### CN(C)c1cc(C=O)ccn1

| bond | radicals formed | enthalpy of homolysis (kJ/mol) |
| --- | --- | --- |
| C-H | CN(C)c1cc(C=O)[c]cn1 + [H] (hydrogen atom) | 482.3 |
| C-H | CN(C)c1[c]c(C=O)ccn1 + [H] (hydrogen atom) | 468.5 |
| C-H | CN(C)c1cc(C=O)c[c]n1 + [H] (hydrogen atom) | 447.0 |
| C-N | C[N]C + O=Cc1c[c]ncc1 | 407.1 |
| C-C | CN(C)c1c[c]ccn1 + [CH]=O (formyl radical) | 406.8 |
| C-H | CN(C)c1cc([C]=O)ccn1 + [H] (hydrogen atom) | 381.8 |
| C-H | [CH2]N(C)c1cc(C=O)ccn1 + [H] (hydrogen atom) | 379.5 |
| C-N | [CH3] (methyl radical) + C[N]c1cc(C=O)ccn1 | 312.8 |

### CC(=O)Oc1cc2ccc(C=O)cc2o1

| bond | radicals formed | enthalpy of homolysis (kJ/mol) |
| --- | --- | --- |
| C-H | CC(=O)Oc1[c]c2ccc(C=O)cc2o1 + [H] (hydrogen atom) | 507.3 |
| C-H | CC(=O)Oc1cc2ccc(C=O)[c]c2o1 + [H] (hydrogen atom) | 485.6 |
| C-H | CC(=O)Oc1cc2[c]cc(C=O)cc2o1 + [H] (hydrogen atom) | 477.0 |
| C-H | CC(=O)Oc1cc2c[c]c(C=O)cc2o1 + [H] (hydrogen atom) | 476.3 |
| C-O | CC([O])=O + O=Cc1ccc2c[c]oc2c1 | 449.0 |
| C-C | CC(=O)Oc1cc2cc[c]cc2o1 + [CH]=O (formyl radical) | 420.5 |
| C-H | [CH2]C(=O)Oc1cc2ccc(C=O)cc2o1 + [H] (hydrogen atom) | 410.3 |
| C-C | [CH3] (methyl radical) + O=[C]Oc1cc2ccc(C=O)cc2o1 | 402.8 |
| C-H | CC(=O)Oc1cc2ccc([C]=O)cc2o1 + [H] (hydrogen atom) | 381.0 |
| C-O | C[C]=O (acetyl radical) + [O]c1cc2ccc(C=O)cc2o1 | 238.7 |

### N#Cc1cncc(C(F)(F)F)c1

| bond | radicals formed | enthalpy of homolysis (kJ/mol) |
| --- | --- | --- |
| C-C | [C]#N + FC(F)(F)c1c[c]cnc1 | 550.5 |
| C-F | N#Cc1cncc([C](F)F)c1 + [F] (fluorine atom) | 494.1 |
| C-H | N#Cc1[c]c(C(F)(F)F)cnc1 + [H] (hydrogen atom) | 483.2 |
| C-H | N#Cc1[c]ncc(C(F)(F)F)c1 + [H] (hydrogen atom) | 457.4 |
| C-H | N#Cc1cn[c]c(C(F)(F)F)c1 + [H] (hydrogen atom) | 455.4 |
| C-C | N#Cc1c[c]cnc1 + F[C](F)F | 454.1 |